## Calculated geometry (gas phase, Å, at the energy minimum)

18
C5H8N2O2S
H -0.56 -1.07 2.19
C 0.46 -1.30 1.87
H 1.36 1.93 -2.50
H -3.17 1.43 -0.61
H -1.84 1.40 -1.78
O 0.69 1.45 -2.00
N 1.02 -0.15 1.20
C 1.28 1.03 -0.87
C -2.22 0.95 -0.87
H -0.06 -0.58 -0.59
H 1.05 -1.53 2.75
C 0.32 0.25 0.01
S -1.11 1.25 0.52
C 0.39 -2.51 1.01
O 2.44 1.22 -0.62
H 2.01 -0.24 1.01
N 0.34 -3.41 0.28
H -2.39 -0.11 -1.00
SMILES: CS[C@H](NCC#N)C(=O)O

15
C5H6FNO2
C 0.17 -0.39 -0.16
H 0.72 -1.28 -0.44
O -1.24 1.53 1.39
H -1.32 0.96 -0.78
F -0.23 -1.67 -2.53
O 0.62 2.13 2.32
C -0.74 0.08 -1.01
H 2.04 -1.29 1.58
H -0.83 0.14 -3.14
N -0.06 1.37 1.65
C 0.59 0.15 1.12
H 1.83 0.08 2.82
H -2.06 -0.88 -2.38
C 1.54 -0.38 1.89
C -1.02 -0.56 -2.32
SMILES: C=C(/C=C/CF)[N+](=O)[O-]

15
C5H6FNO2
C -0.16 -1.04 0.35
H -0.63 2.33 1.02
O 1.03 -0.66 2.69
F -0.87 0.28 -2.52
C -0.70 1.41 0.47
C 0.31 -0.25 -1.99
C -0.15 0.29 0.95
N 0.53 0.38 2.26
H -0.32 -1.87 1.03
H 0.86 -0.68 -2.82
H -0.09 -2.31 -1.30
C -0.00 -1.29 -0.96
H 0.87 0.58 -1.56
H -1.25 1.38 -0.46
O 0.57 1.45 2.83
SMILES: C=C(/C=C\CF)[N+](=O)[O-]

23
C8H12NOP
O -1.26 -1.37 0.24
C -1.18 -3.37 -0.76
C 1.48 0.26 1.25
C -0.38 0.13 -1.52
H 0.96 3.95 0.67
C -1.50 -2.70 0.38
H 0.96 -0.63 1.62
C -0.90 1.53 0.33
H -1.27 -4.42 -0.92
C 1.49 3.00 0.71
H 1.72 0.13 0.19
H 2.41 3.15 1.28
H -1.58 0.77 0.71
C -0.70 -2.38 -1.67
H -0.35 -2.53 -2.68
C -0.77 -1.18 -1.02
H 2.41 0.36 1.81
N -0.43 1.30 -1.01
H -1.90 -3.00 1.33
H -1.43 2.49 0.33
H 1.74 2.69 -0.31
P 0.46 1.75 1.57
H 0.02 0.06 -2.53
SMILES: CP(C)C/N=C\c1ccco1

23
C9H13N
C -0.04 -1.39 1.93
H 0.38 2.36 -0.90
H -2.39 -0.09 -1.73
C 2.11 -2.11 0.74
C -1.40 1.25 -0.33
C -1.05 -0.44 1.63
H 2.31 -2.81 1.54
C 0.89 -1.34 0.91
H -2.32 1.47 0.21
H -1.10 3.33 -0.88
H 0.95 -0.14 -0.82
H 3.86 -2.63 -0.30
C -1.76 0.80 -1.74
H -1.93 -0.22 2.21
C -0.72 0.17 0.44
C 2.97 -2.02 -0.27
N 0.46 -0.39 0.02
H -0.87 0.58 -2.32
H -0.31 2.87 0.64
H -2.30 1.59 -2.27
C -0.56 2.53 -0.37
H 0.01 -2.04 2.78
H 2.82 -1.34 -1.10
SMILES: C=Cc1ccc(C(C)C)[nH]1

29
C9H17NO2
H 1.18 -0.80 0.45
C -1.96 -1.37 1.15
H -2.41 -2.20 1.70
C -1.56 0.16 -1.49
H 1.68 -0.28 -2.28
C 2.18 0.37 -1.56
H -0.19 1.46 -1.51
C 1.91 1.94 0.20
C -0.53 -0.77 -0.84
N 1.21 0.99 -0.66
H 0.01 -1.21 -1.67
H -1.00 1.27 0.98
H -1.94 -2.39 -0.75
H -0.48 -2.63 0.22
H -0.25 -1.30 2.46
C -1.00 -0.61 2.05
C 0.46 -0.04 0.09
O -2.69 -0.19 -1.73
C -1.24 -1.90 -0.08
H -1.53 -0.18 2.91
O -1.12 1.37 -1.85
H 2.59 1.44 0.90
C -0.28 0.51 1.30
H 2.93 -0.21 -1.01
H 2.50 2.60 -0.43
H 0.42 1.00 1.98
H 2.69 1.15 -2.12
H 1.21 2.55 0.75
H -2.77 -0.72 0.84
SMILES: CN(C)[C@H]1CCCC[C@H]1C(=O)O